# Bonds broken and formed (computed, isolated molecules, 298.15 K, bond dissociation enthalpies in kcal/mol, from a machine-learned potential, ±0.5 kcal/mol)

CC(=O)c1ncc(C(F)(F)F)cn1 + S -> FC(F)(F)c1cnc(S)nc1 + CC=O; broken C-C in CC(=O)c1ncc(C(F)(F)F)cn1 90.9, S-H in S 90.9; formed C-S in FC(F)(F)c1cnc(S)nc1 88.1, C-H in CC=O 89.1; ΔH 181.8 - 177.2 = 4.6 kcal/mol

CCCOC(=O)CN=[N+]=[N-] + O -> CCCOO + [N-]=[N+]=NCC=O; broken O-C in CCCOC(=O)CN=[N+]=[N-] 99.9, O-H in O 118.6; formed O-O in CCCOO 44.0, C-H in [N-]=[N+]=NCC=O 89.1; ΔH 218.5 - 133.1 = 85.4 kcal/mol

CC(C)(CCl)c1ccccc1 + F -> FCCl + CC(C)c1ccccc1; broken C-C in CC(C)(CCl)c1ccccc1 74.8, F-H in F 136.3; formed C-F in FCCl 109.7, C-H in CC(C)c1ccccc1 86.8; ΔH 211.1 - 196.5 = 14.6 kcal/mol